One bond to hydrogen stretched or pressed, calculated positions (Å) and forces (eV/Å, ±0.009). Atoms in the order of the SMILES, hydrogens last

molecule	bond	relaxed length (Å)	length (Å)	force on H, away from its neighbour (eV/Å)	energy above the relaxed shape (eV)
N=C(CC(=O)O)OCC1CC1	C11–H21	1.080	1.405	-4.708	1.033
O=C1N[C@H](CO)[C@@H]1c1ccncc1	C7–H19	1.089	1.002	3.708	0.148

# N=C(CC(=O)O)OCC1CC1

22
positions, forces
N -1.920 0.551 0.659 0.006 0.003 -0.006
C -0.912 0.867 -0.035 0.000 -0.009 0.012
C -0.543 2.184 -0.667 0.010 -0.008 -0.035
C -1.499 3.327 -0.473 0.006 0.001 0.003
O -2.546 3.318 0.119 -0.013 0.004 0.006
O -1.024 4.433 -1.076 0.023 -0.016 -0.011
O 0.062 -0.018 -0.328 -0.004 -0.030 -0.014
C -0.137 -1.343 0.187 -0.072 0.009 -0.002
C 1.021 -2.178 -0.245 0.006 0.186 0.210
C 1.416 -3.333 0.631 -0.001 0.073 0.227
C 2.293 -2.116 0.547 -0.098 2.463 3.204
H -2.528 1.357 0.759 -0.003 -0.005 0.004
H 0.435 2.494 -0.297 0.000 0.000 0.000
H -0.409 2.037 -1.740 -0.002 0.008 0.024
H -1.675 5.129 -0.922 -0.017 0.017 0.006
H -1.087 -1.725 -0.186 0.011 0.003 -0.010
H -0.205 -1.296 1.275 0.026 -0.009 -0.008
H 1.116 -2.321 -1.311 0.042 0.040 -0.049
H 1.753 -4.238 0.151 0.048 -0.018 0.007
H 0.852 -3.484 1.540 -0.003 -0.003 -0.053
H 2.317 -1.249 1.652 -0.048 -2.890 -3.717
H 3.226 -2.200 0.014 0.086 0.180 0.200

# O=C1N[C@H](CO)[C@@H]1c1ccncc1

23
positions, forces
O 2.975 -0.823 -1.097 -0.004 -0.008 -0.005
C 2.199 0.059 -0.848 0.024 0.023 0.075
N 2.332 1.274 -0.238 -0.037 -0.020 -0.017
C 0.919 1.650 -0.327 0.028 -0.067 0.049
C 0.247 1.826 1.019 0.026 -0.012 0.010
O -1.125 2.129 0.876 -0.025 -0.001 -0.014
C 0.691 0.290 -1.076 0.667 -0.508 3.430
C -0.267 -0.696 -0.488 0.004 -0.020 0.058
C 0.118 -1.621 0.476 -0.015 -0.021 0.017
C -0.839 -2.477 1.012 -0.032 0.013 -0.018
N -2.127 -2.472 0.658 0.035 0.004 0.011
C -2.487 -1.590 -0.277 -0.022 -0.009 -0.010
C -1.608 -0.696 -0.875 0.042 0.016 0.001
H 3.146 1.765 0.091 0.039 0.025 0.008
H 0.730 2.520 -0.955 -0.005 0.013 -0.016
H 0.701 2.671 1.536 -0.001 0.011 0.010
H 0.406 0.936 1.633 -0.002 0.005 -0.010
H -1.586 1.316 0.656 0.004 0.008 0.004
H 0.494 0.436 -2.048 -0.732 0.554 -3.593
H 1.149 -1.695 0.795 0.002 0.002 -0.001
H -0.558 -3.203 1.762 0.011 -0.015 0.011
H -3.531 -1.601 -0.565 0.003 0.000 0.003
H -1.962 -0.013 -1.635 -0.011 0.005 -0.003